Computed enthalpies of homolysis (gas phase, 298.15 K, from a machine-learned potential, ±2 kJ/mol):

**OCC(CO)c1ccc(C(F)(F)F)cc1**

bond	radicals formed	enthalpy of homolysis (kJ/mol)
C-O	hydroxyl radical, [OH] + [CH2]C(CO)c1ccc(C(F)(F)F)cc1	395
C-C	[CH2]O + OC[CH]c1ccc(C(F)(F)F)cc1	318
C-C	OC[CH]CO + FC(F)(F)c1cc[c]cc1	432
C-C	OCC(CO)c1cc[c]cc1 + F[C](F)F	463
C-F	OCC(CO)c1ccc([C](F)F)cc1 + fluorine atom, [F]	500
O-H	[O]CC(CO)c1ccc(C(F)(F)F)cc1 + hydrogen atom, [H]	443
C-H	O[CH]C(CO)c1ccc(C(F)(F)F)cc1 + hydrogen atom, [H]	401
C-H	OC[C](CO)c1ccc(C(F)(F)F)cc1 + hydrogen atom, [H]	376
C-H	OCC(CO)c1[c]cc(C(F)(F)F)cc1 + hydrogen atom, [H]	474
C-H	OCC(CO)c1c[c]c(C(F)(F)F)cc1 + hydrogen atom, [H]	476

**N#CC1CC1NC(=O)O**

bond	radicals formed	enthalpy of homolysis (kJ/mol)
C-C	[C]#N + O=C(O)NC1[CH]C1	541
C-N	N#CC1[CH]C1 + [NH]C(=O)O	440
C-N	N#CC1CC1[NH] + O=[C]O	406
C-O	N#CC1CC1N[C]=O + hydroxyl radical, [OH]	459
C-H	N#C[C]1CC1NC(=O)O + hydrogen atom, [H]	435
C-H	N#CC1[CH]C1NC(=O)O + hydrogen atom, [H]	458
C-H	N#CC1C[C]1NC(=O)O + hydrogen atom, [H]	427
N-H	N#CC1CC1[N]C(=O)O + hydrogen atom, [H]	440
O-H	N#CC1CC1NC([O])=O + hydrogen atom, [H]	463

**CC(=O)Oc1ccc(S(C)=O)cc1**

bond	radicals formed	enthalpy of homolysis (kJ/mol)
C-C	methyl radical, [CH3] + CS(=O)c1ccc(O[C]=O)cc1	392
C-O	acetyl radical, C[C]=O + CS(=O)c1ccc([O])cc1	321
C-O	CC([O])=O + CS(=O)c1cc[c]cc1	420
C-S	CC(=O)Oc1cc[c]cc1 + C[S]=O	278
C-S	CC(=O)Oc1ccc([S]=O)cc1 + methyl radical, [CH3]	215
C-H	[CH2]C(=O)Oc1ccc(S(C)=O)cc1 + hydrogen atom, [H]	413
C-H	CC(=O)Oc1[c]cc(S(C)=O)cc1 + hydrogen atom, [H]	476
C-H	CC(=O)Oc1c[c]c(S(C)=O)cc1 + hydrogen atom, [H]	472
C-H	[CH2]S(=O)c1ccc(OC(C)=O)cc1 + hydrogen atom, [H]	429

**Clc1cccc(Cl)n1**

bond	radicals formed	enthalpy of homolysis (kJ/mol)
C-Cl	chlorine atom, [Cl] + Clc1ccc[c]n1	389
C-H	Clc1[c]ccc(Cl)n1 + hydrogen atom, [H]	483
C-H	Clc1c[c]cc(Cl)n1 + hydrogen atom, [H]	473

**OCc1csc(Cc2ccccc2)n1**

bond	radicals formed	enthalpy of homolysis (kJ/mol)
C-O	hydroxyl radical, [OH] + [CH2]c1csc(Cc2ccccc2)n1	344
C-C	[CH2]O + [c]1csc(Cc2ccccc2)n1	430
C-C	OCc1cs[c]n1 + benzyl radical, [CH2]c1ccccc1	386
C-C	[CH2]c1nc(CO)cs1 + phenyl radical, [c]1ccccc1	375
O-H	[O]Cc1csc(Cc2ccccc2)n1 + hydrogen atom, [H]	442
C-H	O[CH]c1csc(Cc2ccccc2)n1 + hydrogen atom, [H]	342
C-H	OCc1[c]sc(Cc2ccccc2)n1 + hydrogen atom, [H]	496
C-H	OCc1csc([CH]c2ccccc2)n1 + hydrogen atom, [H]	334
C-H	OCc1csc(Cc2[c]cccc2)n1 + hydrogen atom, [H]	472
C-H	OCc1csc(Cc2c[c]ccc2)n1 + hydrogen atom, [H]	471
C-H	OCc1csc(Cc2cc[c]cc2)n1 + hydrogen atom, [H]	473

**CC(F)(F)c1cc(C=C(O)C#N)cc(C(=O)O)c1CCO**

bond	radicals formed	enthalpy of homolysis (kJ/mol)
C-C	methyl radical, [CH3] + N#CC(O)=Cc1cc([C](F)F)c(CCO)c(C(=O)O)c1	378
C-F	C[C](F)c1cc(C=C(O)C#N)cc(C(=O)O)c1CCO + fluorine atom, [F]	459
C-C	C[C](F)F + N#CC(O)=Cc1c[c]c(CCO)c(C(=O)O)c1	420
C-C	CC(F)(F)c1c[c]cc(C(=O)O)c1CCO + [CH]=C(O)C#N	506
C-O	CC(F)(F)c1cc(C=[C]C#N)cc(C(=O)O)c1CCO + hydroxyl radical, [OH]	428
C-C	CC(F)(F)c1cc(C=[C]O)cc(C(=O)O)c1CCO + [C]#N	535
C-C	CC(F)(F)c1cc(C=C(O)C#N)c[c]c1CCO + O=[C]O	435
C-O	CC(F)(F)c1cc(C=C(O)C#N)cc([C]=O)c1CCO + hydroxyl radical, [OH]	451
C-C	CC(F)(F)c1[c]c(C(=O)O)cc(C=C(O)C#N)c1 + [CH2]CO	422
C-C	[CH2]c1c(C(=O)O)cc(C=C(O)C#N)cc1C(C)(F)F + [CH2]O	307
C-O	[CH2]Cc1c(C(=O)O)cc(C=C(O)C#N)cc1C(C)(F)F + hydroxyl radical, [OH]	399
C-H	[CH2]C(F)(F)c1cc(C=C(O)C#N)cc(C(=O)O)c1CCO + hydrogen atom, [H]	435
C-H	CC(F)(F)c1[c]c(C=C(O)C#N)cc(C(=O)O)c1CCO + hydrogen atom, [H]	464
C-H	CC(F)(F)c1cc([C]=C(O)C#N)cc(C(=O)O)c1CCO + hydrogen atom, [H]	462
O-H	CC(F)(F)c1cc(C=C([O])C#N)cc(C(=O)O)c1CCO + hydrogen atom, [H]	332
C-H	CC(F)(F)c1cc(C=C(O)C#N)[c]c(C(=O)O)c1CCO + hydrogen atom, [H]	475
O-H	CC(F)(F)c1cc(C=C(O)C#N)cc(C([O])=O)c1CCO + hydrogen atom, [H]	454
C-H	CC(F)(F)c1cc(C=C(O)C#N)cc(C(=O)O)c1[CH]CO + hydrogen atom, [H]	373
C-H	CC(F)(F)c1cc(C=C(O)C#N)cc(C(=O)O)c1C[CH]O + hydrogen atom, [H]	388
O-H	CC(F)(F)c1cc(C=C(O)C#N)cc(C(=O)O)c1CC[O] + hydrogen atom, [H]	439

**O=Cc1cc(-c2ccco2)[nH]n1**

bond	radicals formed	enthalpy of homolysis (kJ/mol)
C-C	formyl radical, [CH]=O + [c]1cc(-c2ccco2)[nH]n1	437
C-C	O=Cc1c[c][nH]n1 + [c]1ccco1	564
C-H	O=[C]c1cc(-c2ccco2)[nH]n1 + hydrogen atom, [H]	386
C-H	O=Cc1[c]c(-c2ccco2)[nH]n1 + hydrogen atom, [H]	512
C-H	O=Cc1cc(-c2[c]cco2)[nH]n1 + hydrogen atom, [H]	505
C-H	O=Cc1cc(-c2c[c]co2)[nH]n1 + hydrogen atom, [H]	504
C-H	O=Cc1cc(-c2cc[c]o2)[nH]n1 + hydrogen atom, [H]	504
N-H	O=CC1=N[N]C(c2ccco2)=C1 + hydrogen atom, [H]	414

**Cc1nc(CN)co1**

bond	radicals formed	enthalpy of homolysis (kJ/mol)
C-C	methyl radical, [CH3] + NCc1co[c]n1	474
C-C	Cc1n[c]co1 + [CH2]N	434
C-N	[CH2]c1coc(C)n1 + amino radical, [NH2]	312
C-H	[CH2]c1nc(CN)co1 + hydrogen atom, [H]	379
C-H	Cc1nc([CH]N)co1 + hydrogen atom, [H]	340
N-H	Cc1nc(C[NH])co1 + hydrogen atom, [H]	421
C-H	Cc1nc(CN)[c]o1 + hydrogen atom, [H]	507